Bond dissociation enthalpies, computed (gas phase, 298.15 K, from a machine-learned potential, ±0.4 kcal/mol):

**N=C(N)CN**

bond	radicals formed	bond dissociation enthalpy (kcal/mol)
C-N	[CH2]C(=N)N + amino radical, [NH2]	79.9
C-H	N=C(N)[CH]N + hydrogen atom, [H]	82.3
C-C	N=[C]N + [CH2]N	83.4
N-H	[N]=C(N)CN + hydrogen atom, [H]	95.6
C-N	N=[C]CN + amino radical, [NH2]	96.9
N-H	[NH]CC(=N)N + hydrogen atom, [H]	99.6
N-H	[NH]C(=N)CN + hydrogen atom, [H]	100.0

**N=C(N)COC(F)(F)F**

bond	radicals formed	bond dissociation enthalpy (kcal/mol)
C-C	N=[C]N + [CH2]OC(F)(F)F	88.9
C-O	[CH2]C(=N)N + [O]C(F)(F)F	90.2
C-H	N=C(N)[CH]OC(F)(F)F + hydrogen atom, [H]	91.3
N-H	[N]=C(N)COC(F)(F)F + hydrogen atom, [H]	97.3
C-N	N=[C]COC(F)(F)F + amino radical, [NH2]	98.9
N-H	[NH]C(=N)COC(F)(F)F + hydrogen atom, [H]	100.2
C-O	N=C(N)C[O] + F[C](F)F	102.3
C-F	N=C(N)CO[C](F)F + fluorine atom, [F]	128.0

**N=C(N)Cc1ccco1**

bond	radicals formed	bond dissociation enthalpy (kcal/mol)
C-C	N=[C]N + [CH2]c1ccco1	74.7
C-H	N=C(N)[CH]c1ccco1 + hydrogen atom, [H]	81.8
N-H	[N]=C(N)Cc1ccco1 + hydrogen atom, [H]	95.8
C-N	N=[C]Cc1ccco1 + amino radical, [NH2]	98.5
N-H	[NH]C(=N)Cc1ccco1 + hydrogen atom, [H]	101.1
C-C	[CH2]C(=N)N + [c]1ccco1	105.5
C-H	N=C(N)Cc1c[c]co1 + hydrogen atom, [H]	120.0
C-H	N=C(N)Cc1cc[c]o1 + hydrogen atom, [H]	120.1
C-H	N=C(N)Cc1[c]cco1 + hydrogen atom, [H]	120.3

**CC(C)CC(=N)O**

bond	radicals formed	bond dissociation enthalpy (kcal/mol)
C-C	isopropyl radical, C[CH]C + [CH2]C(=N)O	80.9
C-C	methyl radical, [CH3] + C[CH]CC(=N)O	88.4
C-H	CC(C)[CH]C(=N)O + hydrogen atom, [H]	92.4
C-C	[CH2]C(C)C + N=[C]O	94.9
C-H	C[C](C)CC(=N)O + hydrogen atom, [H]	96.4
N-H	CC(C)CC(=[N])O + hydrogen atom, [H]	97.7
O-H	CC(C)CC(=N)[O] + hydrogen atom, [H]	100.1
C-H	[CH2]C(C)CC(=N)O + hydrogen atom, [H]	102.0
C-O	CC(C)C[C]=N + hydroxyl radical, [OH]	106.8

**CCCC(=N)O**

bond	radicals formed	bond dissociation enthalpy (kcal/mol)
C-C	ethyl radical, [CH2]C + [CH2]C(=N)O	82.3
C-C	methyl radical, [CH3] + [CH2]CC(=N)O	89.2
C-H	CC[CH]C(=N)O + hydrogen atom, [H]	92.0
C-C	[CH2]CC + N=[C]O	95.1
N-H	CCCC(=[N])O + hydrogen atom, [H]	98.3
C-H	C[CH]CC(=N)O + hydrogen atom, [H]	99.1
O-H	CCCC(=N)[O] + hydrogen atom, [H]	100.2
C-H	[CH2]CCC(=N)O + hydrogen atom, [H]	101.6
C-O	CCC[C]=N + hydroxyl radical, [OH]	107.2

**COC(=O)CC(=N)O**

bond	radicals formed	bond dissociation enthalpy (kcal/mol)
C-C	CO[C]=O + [CH2]C(=N)O	86.2
C-O	methyl radical, [CH3] + N=C(O)CC([O])=O	90.0
C-H	COC(=O)[CH]C(=N)O + hydrogen atom, [H]	90.3
C-C	[CH2]C(=O)OC + N=[C]O	90.7
C-H	[CH2]OC(=O)CC(=N)O + hydrogen atom, [H]	99.9
N-H	COC(=O)CC(=[N])O + hydrogen atom, [H]	100.3
C-O	methoxy radical, C[O] + N=C(O)C[C]=O	101.0
O-H	COC(=O)CC(=N)[O] + hydrogen atom, [H]	101.7
C-O	COC(=O)C[C]=N + hydroxyl radical, [OH]	109.5

**COCC(=N)O**

bond	radicals formed	bond dissociation enthalpy (kcal/mol)
C-O	methoxy radical, C[O] + [CH2]C(=N)O	78.9
C-O	methyl radical, [CH3] + N=C(O)C[O]	84.2
C-H	CO[CH]C(=N)O + hydrogen atom, [H]	87.9
C-C	[CH2]OC + N=[C]O	91.9
C-H	[CH2]OCC(=N)O + hydrogen atom, [H]	97.1
N-H	COCC(=[N])O + hydrogen atom, [H]	101.6
O-H	COCC(=N)[O] + hydrogen atom, [H]	103.5
C-O	COC[C]=N + hydroxyl radical, [OH]	109.4

**CP(C)CC(=N)O**

bond	radicals formed	bond dissociation enthalpy (kcal/mol)
C-P	C[P]C + [CH2]C(=N)O	67.4
C-P	methyl radical, [CH3] + C[P]CC(=N)O	75.0
C-C	[CH2]P(C)C + N=[C]O	91.1
C-H	CP(C)[CH]C(=N)O + hydrogen atom, [H]	91.5
C-H	[CH2]P(C)CC(=N)O + hydrogen atom, [H]	97.7
N-H	CP(C)CC(=[N])O + hydrogen atom, [H]	98.8
O-H	CP(C)CC(=N)[O] + hydrogen atom, [H]	99.9
C-O	CP(C)C[C]=N + hydroxyl radical, [OH]	107.4